Reaction enthalpies from bond strengths, calculated (gas phase, 298.15 K, bond dissociation enthalpies in kcal/mol, ±0.5 kcal/mol)

Cc1ccc(C(=O)O)nn1 + methane, C → acetic acid, CC(=O)O + Cc1cccnn1: ΔH 5.8 kcal/mol
  broken: C-C in Cc1ccc(C(=O)O)nn1 103.7, C-H in methane, C 104.7
  formed: C-C in acetic acid, CC(=O)O 93.8, C-H in Cc1cccnn1 108.8